Calculated heats of reaction (gas phase, 298.15 K, ±2 kJ/mol)

{"reaction": "NCCOC(=O)CCF + C = CCN + COC(=O)CCF", "type": "exchange of groups with methane", "delta_h_kj_per_mol": 24, "gibbs_energy_of_reaction_kj_per_mol": 13}
{"reaction": "CC=CC[N+](=O)[O-] + C = C=CC[N+](=O)[O-] + CC", "type": "exchange of groups with methane", "delta_h_kj_per_mol": 25, "gibbs_energy_of_reaction_kj_per_mol": 22}
{"reaction": "N#CC1CC(=O)NC1=O + ClCl = N#CC1(Cl)CC(=O)NC1=O + Cl", "type": "chlorination of a saturated carbon", "delta_h_kj_per_mol": -90, "gibbs_energy_of_reaction_kj_per_mol": -87}
{"reaction": "CCCC=CCO + ClCl = OCC=CCCCCl + Cl", "type": "chlorination of a saturated carbon", "delta_h_kj_per_mol": -120, "gibbs_energy_of_reaction_kj_per_mol": -116}